Calculated heats of reaction (isolated molecules, 298.15 K, ±0.5 to 1.2 kcal/mol):

reaction: type, ΔH (kcal/mol)
- CP(C)CO[SiH3] + ClCl ⇌ CP(CCl)CO[SiH3] + Cl: chlorination of a saturated carbon, -26.2
- CP(C)CO[SiH3] + ClCl ⇌ CP(C)C(Cl)O[SiH3] + Cl: chlorination of a saturated carbon, -31.5
- O=C(Nc1[nH]ncc1C=NC1CCC1)c1ccncc1 + O[N+](=O)[O-] ⇌ O=C(Nc1[nH]ncc1C=NC1CCC1)c1ccncc1[N+](=O)[O-] + O: nitration of the aromatic ring with nitric acid, -22.5
- O=C(Nc1[nH]ncc1C=NC1CCC1)c1ccncc1 + C ⇌ C=NC1CCC1 + Cc1cn[nH]c1NC(=O)c1ccncc1: exchange of groups with methane, 20.0